Conformers (computed, isolated molecules, atoms numbered as in the SMILES, hydrogens last, from a machine-learned potential, ±0.4 kJ/mol)

**COC1=C[C@@H]2CC[C@H]1C2**

conformer,shape,ΔE (kJ/mol)
1,C1-O2-C3-C4 -1°,0.00
2,C1-O2-C3-C4 -156°,16.30

**COCC1=C[C@@H]2CC[C@H]1C2**

conformer,shape,ΔE (kJ/mol)
1,C1-O2-C3-C4 68°; O2-C3-C4-C5 -130°,0.00
2,C1-O2-C3-C4 -74°; O2-C3-C4-C5 110°,1.64
3,C1-O2-C3-C4 -180°; O2-C3-C4-C5 -129°,2.04
4,C1-O2-C3-C4 176°; O2-C3-C4-C5 119°,2.63
5,C1-O2-C3-C4 -80°; O2-C3-C4-C5 -10°,5.37

**CS(=O)(=O)C1=C[C@@H]2CC[C@H]1C2**

conformer,shape,ΔE (kJ/mol)
1,C1-S2-C5-C6 -121°,0.00
2,C1-S2-C5-C6 109°,3.75

**FC(F)C1=C[C@@H]2CC[C@H]1C2**

conformer,shape,ΔE (kJ/mol)
1,F1-C2-C4-C5 -126°,0.00
2,F1-C2-C4-C5 1°,3.09

**N#Cc1ccc(C2=C[C@@H]3CC[C@H]2C3)cc1**

conformer,shape,ΔE (kJ/mol)
1,C5-C6-C7-C8 -24°,0.00
2,C5-C6-C7-C8 14°,3.01

**C#CC[C@H]1[C@H]2CCC[C@@H]12**

conformer,shape,ΔE (kJ/mol)
1,C2-C3-C4-C5 74°,0.00
2,C2-C3-C4-C5 -152°,0.03
3,C2-C3-C4-C5 -40°,20.15